Conformers of COC(=O)[C@]1(OCc2ccncc2)CC[C@H](C(=O)O)CC1 (computed, gas phase, atoms numbered as in the SMILES, hydrogens last, machine-learned potential, ±0.4 kJ/mol)

| conformer | shape | ΔE (kJ/mol) |
| --- | --- | --- |
| 1 | C1-O2-C3-O4 5°; O2-C3-C5-O6 77°; C3-C5-O6-C7 50°; C5-O6-C7-C8 -92°; O6-C7-C8-C9 -36°; C3 on C5 equatorial; O6 on C5 axial; C17 on C16 axial | 0.0 |
| 2 | C1-O2-C3-O4 0°; O2-C3-C5-O6 24°; C3-C5-O6-C7 67°; C5-O6-C7-C8 -157°; O6-C7-C8-C9 34°; C3 on C5 equatorial; O6 on C5 axial; C17 on C16 axial | 0.0 |
| 3 | C1-O2-C3-O4 1°; O2-C3-C5-O6 -180°; C3-C5-O6-C7 66°; C5-O6-C7-C8 106°; O6-C7-C8-C9 49°; C3 on C5 equatorial; O6 on C5 axial; C17 on C16 axial | 2.4 |
| 4 | C1-O2-C3-O4 -1°; O2-C3-C5-O6 116°; C3-C5-O6-C7 -65°; C5-O6-C7-C8 152°; O6-C7-C8-C9 -40°; C3 on C5 axial; O6 on C5 equatorial; C17 on C16 equatorial | 7.9 |
| 5 | C1-O2-C3-O4 2°; O2-C3-C5-O6 76°; C3-C5-O6-C7 154°; C5-O6-C7-C8 74°; O6-C7-C8-C9 52°; C3 on C5 axial; O6 on C5 equatorial; C17 on C16 equatorial | 16.9 |